# Enthalpies of isomers of C16H25N3O2S, computed (isolated molecules, 298.15 K, machine-learned potential, ±0.3 kcal/mol)

isomer	relative enthalpy (kcal/mol)
N#CN1CN[C@@H]2O[C@@H](CCC[C@H]3OC[C@@H]4CCS[C@H]43)C[C@H]2C1	15.5
N#CN1CN[C@@H]2O[C@@H](CCC[C@@H]3OC[C@@H]4CCS[C@H]43)C[C@H]2C1	11.2
N#CN1CN[C@@H]2O[C@@H](CCC[C@H]3OC[C@@H]4CCS[C@@H]43)C[C@H]2C1	4.5
N#CN1CN[C@@H]2O[C@@H](CCC[C@H]3OC[C@@H]4CCS[C@@H]43)C[C@@H]2C1	0.0